Conformers of C=CSc1cc(C(=O)c2ncncn2)c(Cl)nn1 (computed, gas phase, atoms numbered as in the SMILES, hydrogens last, machine-learned potential, ±0.4 kJ/mol)

| conformer | shape | energy above the lowest (kJ/mol) |
| --- | --- | --- |
| 1 | C1-C2-S3-C4 -169°; C2-S3-C4-C5 -179°; C5-C6-C7-O8 43°; C6-C7-C9-N10 -150° | 0.00 |
| 2 | C1-C2-S3-C4 172°; C2-S3-C4-C5 180°; C5-C6-C7-O8 43°; C6-C7-C9-N10 33° | 0.10 |
| 3 | C1-C2-S3-C4 179°; C2-S3-C4-C5 179°; C5-C6-C7-O8 44°; C6-C7-C9-N10 -152° | 0.13 |